# Geometry, computed (gas phase, Å, at the energy minimum)

## CC[C@H]1CC[C@@H]1CN, C7H15N

Rotational constants (GHz): 3.784, 1.112, 0.921

23
CC[C@H]1CC[C@@H]1CN C7H15N
H 0.1358 -1.2127 2.0820
H 2.1305 0.4922 0.4900
C 0.5115 0.4334 -1.7280
H -0.4175 1.4321 0.6519
H 0.8717 1.4427 -1.5099
H -2.1975 0.1865 2.8384
C -1.9867 -0.0289 0.8209
H -0.4527 0.5472 -2.2304
H 1.1392 -1.2790 -2.8926
H 0.7588 0.3742 2.5775
C 1.4945 -0.2775 -2.6483
H -0.0683 -1.3131 -0.6181
H -2.0738 -1.1181 0.8404
H -2.6318 1.5052 2.0040
C 0.3164 -0.3062 -0.4231
N -2.6739 0.4939 1.9995
H 1.6381 0.2649 -3.5815
H -2.5292 0.3110 -0.0639
H 2.1207 -1.2807 0.5598
C 1.4950 -0.3908 0.5735
C 0.4761 -0.2390 1.7246
H 2.4675 -0.3804 -2.1669
C -0.5246 0.3433 0.7002

## CCc1coc(N)c1[C@H](OC#N)c1cccc(S(N)(=O)=O)c1N, C14H16N4O4S

Rotational constants (GHz): 0.419, 0.164, 0.153

39
CCc1coc(N)c1[C@H](OC#N)c1cccc(S(N)(=O)=O)c1N C14H16N4O4S
N 1.8704 1.0259 -0.1999
H 1.1192 1.6829 -0.3206
C -2.1362 2.2817 0.8167
N -2.4760 0.8970 -4.0550
C -1.3165 2.4740 -1.1984
C 2.3095 -1.2358 0.6015
C 0.4547 -0.8021 -0.8735
H -0.6561 -2.5153 -1.4765
C -0.3594 0.1962 -1.6471
H 2.6790 1.3410 0.3078
C -1.1161 1.1714 -0.8259
N -0.9636 3.1625 -2.3379
H 3.2976 0.7689 3.2649
C -1.6827 1.0487 0.5059
H -0.8261 -0.6448 1.4760
C -1.8023 -0.1706 1.3630
C -2.8020 -1.1779 0.7985
H -2.5182 -1.4910 -0.2053
H 0.2953 0.7485 -2.3289
H 2.6501 -3.2721 1.1348
C 0.9595 -3.0672 -0.1810
H -3.7962 -0.7367 0.7401
S 3.6025 -0.7130 1.6626
O 4.3219 0.3719 1.0627
H -2.8539 -2.0656 1.4272
O 4.2901 -1.8763 2.1191
C -1.9131 0.1799 -3.3343
H -1.3470 2.7578 -3.1814
H -1.1817 4.1442 -2.2722
N 2.7702 -0.0165 2.9064
C 0.1761 -2.1588 -0.8887
H 0.7383 -4.1229 -0.2181
C 2.0245 -2.6001 0.5667
C 1.5532 -0.3046 -0.1366
H -2.6118 2.6905 1.6885
H 2.5610 -0.6876 3.6334
O -1.9261 3.1663 -0.2192
O -1.2692 -0.5915 -2.5348
H -2.1189 0.1413 2.3593

## CN(C)c1c(NO)cc2ncccc2c1F, C11H12FN3O

Rotational constants (GHz): 0.810, 0.439, 0.299

28
CN(C)c1c(NO)cc2ncccc2c1F C11H12FN3O
H -0.4810 -2.3527 1.7560
H -0.2398 -2.3517 -1.8134
H 0.3063 1.7177 3.0149
H -1.4044 -4.0404 0.0947
C 1.0403 0.6248 -3.9841
H -1.9209 -0.1214 3.5747
N -0.3713 -0.1306 2.1781
C 0.5335 0.6485 3.0123
C -0.1012 -1.4224 -1.2857
N -0.8626 -2.3880 0.8165
F 0.4864 2.1550 0.6819
H 1.6322 2.7045 -4.0017
C 1.0488 2.0386 -2.0524
C 0.3720 -0.2983 -1.9976
H 1.2140 2.9819 -1.5525
C -0.3443 -1.3292 0.0598
H -2.0661 1.1447 2.3384
H 0.4583 0.2751 4.0331
C -0.1313 -0.1089 0.7810
C 0.5872 0.9267 -1.3196
H 1.5552 0.5094 2.6670
C -1.7710 0.1043 2.5195
O -0.5426 -3.6508 0.2587
C 0.3064 0.9720 0.0629
N 0.6065 -0.4321 -3.3332
C 1.2773 1.8852 -3.3944
H -2.4065 -0.5519 1.9292
H 1.2187 0.4898 -5.0441

## O=C(/C=C/C(F)(F)F)CCF, C6H6F4O

Rotational constants (GHz): 3.203, 0.352, 0.337

17
O=C(/C=C/C(F)(F)F)CCF C6H6F4O
H -0.5089 -0.3849 -2.1394
F 3.0154 -1.3631 1.3076
F 2.5960 -0.3384 3.1561
C -0.6296 0.2475 -0.1142
H 0.0196 -0.4183 2.3798
C 0.6607 -0.3187 0.3802
O -1.5589 0.4605 0.6359
C 0.8178 -0.5958 1.6716
H 1.4565 -0.4939 -0.3310
H 0.0968 1.2293 -1.8527
C -2.0464 1.1106 -1.9848
C 2.0789 -1.1598 2.2357
F -2.0404 1.3483 -3.3514
H -2.8553 0.4180 -1.7646
C -0.7075 0.5380 -1.5889
H -2.2418 2.0523 -1.4773
F 1.8472 -2.3315 2.8375